# Calculated vibrations (gas phase, harmonic)

## CC(C)[N@@]1C[C@H]1C(C)(C)C, C9H19N

Vibrational wavenumbers, cm⁻¹: 85, 92, 152, 176, 208, 224, 247, 255, 280, 282, 324, 334, 346, 361, 400, 433, 469, 513, 622, 696, 727, 851, 903, 935, 938, 947, 955, 962, 974, 1002, 1033, 1047, 1072, 1081, 1118, 1161, 1172, 1201, 1206, 1236, 1252, 1299, 1350, 1375, 1379, 1398, 1401, 1405, 1412, 1417, 1438, 1484, 1488, 1491, 1495, 1495, 1501, 1510, 1511, 1516, 1522, 1530, 3018, 3025, 3031, 3036, 3036, 3042, 3093, 3100, 3100, 3103, 3107, 3109, 3114, 3116, 3118, 3122, 3129, 3133, 3187
Zero-point energy: 702.3 kJ/mol
Entropy at 298.15 K (vibrations below 60 cm^-1 counted as 60): 437.1 J/(mol K)
Rotational constants (GHz): 2.163, 0.882, 0.771

## CC(C)[N@@]1C[C@@H]1C(N)=O, C6H12N2O

Vibrational wavenumbers, cm⁻¹: 61, 95, 112, 182, 226, 254, 285, 305, 363, 376, 403, 490, 546, 551, 638, 720, 811, 823, 910, 925, 938, 972, 1016, 1031, 1077, 1112, 1121, 1134, 1177, 1208, 1220, 1254, 1359, 1372, 1380, 1409, 1421, 1436, 1492, 1494, 1504, 1508, 1517, 1602, 1771, 2952, 3038, 3041, 3115, 3117, 3120, 3122, 3126, 3164, 3217, 3582, 3729
Zero-point energy: 478.0 kJ/mol
Entropy at 298.15 K (vibrations below 60 cm^-1 counted as 60): 405.4 J/(mol K)
Rotational constants (GHz): 3.258, 0.932, 0.873

## CC(C)[N@@]1C[C@H]1Cc1ccccc1, C12H17N

Vibrational wavenumbers, cm⁻¹: 24, 42, 67, 90, 143, 213, 219, 245, 252, 323, 346, 347, 399, 411, 491, 508, 524, 625, 629, 711, 729, 755, 828, 857, 857, 886, 906, 933, 935, 950, 971, 986, 1004, 1019, 1038, 1049, 1050, 1092, 1109, 1114, 1163, 1168, 1174, 1198, 1202, 1205, 1230, 1235, 1326, 1327, 1336, 1361, 1368, 1378, 1406, 1418, 1428, 1488, 1489, 1490, 1496, 1502, 1513, 1517, 1533, 1633, 1654, 2969, 3037, 3040, 3044, 3093, 3103, 3116, 3118, 3122, 3124, 3133, 3167, 3169, 3185, 3194, 3198, 3207
Zero-point energy: 693.4 kJ/mol
Entropy at 298.15 K (vibrations below 60 cm^-1 counted as 60): 467.1 J/(mol K)
Rotational constants (GHz): 2.232, 0.353, 0.334

## CC(C)[N@@]1C[C@H]1P(C)C, C7H16NP

Vibrational wavenumbers, cm⁻¹: 62, 79, 124, 145, 188, 203, 214, 217, 244, 254, 273, 326, 348, 382, 497, 549, 666, 697, 724, 736, 830, 878, 888, 911, 923, 935, 968, 971, 989, 1017, 1077, 1115, 1137, 1167, 1194, 1207, 1301, 1316, 1322, 1333, 1370, 1380, 1407, 1418, 1465, 1468, 1477, 1480, 1489, 1492, 1502, 1506, 1515, 2981, 3023, 3025, 3036, 3040, 3092, 3094, 3111, 3112, 3115, 3117, 3120, 3123, 3128, 3130, 3199
Zero-point energy: 579.1 kJ/mol
Entropy at 298.15 K (vibrations below 60 cm^-1 counted as 60): 442.9 J/(mol K)
Rotational constants (GHz): 2.364, 0.868, 0.722

## CC(C)[N@@]1C[C@@H]1c1ccc(N)cc1, C11H16N2

Vibrational wavenumbers, cm⁻¹: 33, 58, 76, 124, 162, 223, 231, 256, 262, 272, 318, 355, 388, 414, 420, 488, 509, 544, 548, 649, 651, 729, 746, 784, 830, 840, 851, 901, 922, 936, 950, 971, 975, 978, 1030, 1034, 1077, 1095, 1111, 1129, 1142, 1175, 1193, 1202, 1213, 1249, 1267, 1302, 1330, 1353, 1370, 1377, 1406, 1418, 1430, 1474, 1489, 1494, 1502, 1508, 1516, 1563, 1635, 1658, 1676, 2932, 3037, 3040, 3100, 3111, 3117, 3118, 3119, 3124, 3164, 3169, 3181, 3196, 3202, 3562, 3663
Zero-point energy: 661.8 kJ/mol
Entropy at 298.15 K (vibrations below 60 cm^-1 counted as 60): 466.9 J/(mol K)
Rotational constants (GHz): 2.210, 0.349, 0.346

## CC(C)[N@@]1C[C@H]1c1ccc(N)cc1, C11H16N2

Vibrational wavenumbers, cm⁻¹: 36, 59, 81, 149, 178, 220, 234, 248, 273, 301, 335, 354, 381, 417, 431, 474, 502, 524, 602, 634, 651, 708, 734, 763, 829, 835, 855, 877, 914, 935, 954, 968, 972, 981, 1031, 1034, 1076, 1096, 1123, 1137, 1148, 1166, 1196, 1202, 1208, 1229, 1307, 1310, 1338, 1355, 1368, 1380, 1405, 1410, 1417, 1470, 1489, 1494, 1502, 1512, 1517, 1563, 1630, 1657, 1675, 2977, 3034, 3038, 3108, 3113, 3114, 3120, 3122, 3139, 3165, 3170, 3182, 3195, 3202, 3569, 3672
Zero-point energy: 662.6 kJ/mol
Entropy at 298.15 K (vibrations below 60 cm^-1 counted as 60): 462.7 J/(mol K)
Rotational constants (GHz): 1.600, 0.450, 0.431